**Computed electron affinities of radicals (isolated molecules, 298.15 K, ±0.02 eV)**

radical	anion	electron affinity (eV)
[CH2]C(=O)OCC(=O)NCN(C)C	[CH2-]C(=O)OCC(=O)NCN(C)C	2.454
CC(=O)O[CH]C(=O)NCN(C)C	CC(=O)O[CH-]C(=O)NCN(C)C	1.662
CC(=O)OCC(=O)[N]CN(C)C	CC(=O)OCC(=O)[N-]CN(C)C	3.090